Calculated tautomeric equilibria (isolated molecules, 298.15 K, ±0.5 kcal/mol)

| tautomer A | tautomer B | ΔH (A to B) (kcal/mol) | ΔG (A to B) (kcal/mol) | B at equilibrium (%) |
| --- | --- | --- | --- | --- |
| CN(C)C1NC1C=O | CN(C)C1NC1=CO | 21.5 | 20.9 | <1 |
| O=c1cc(Cl)[nH]c(=O)[nH]1 | O=c1nc(O)cc(Cl)[nH]1 | 10.7 | 10.9 | <1 |
| O=c1cc(Cl)[nH]c(=O)[nH]1 | O=C1CC(Cl)=NC(O)=N1 | 26.5 | 26.1 | <1 |
| O=c1cc(Cl)[nH]c(=O)[nH]1 | O=c1nc(Cl)cc(O)[nH]1 | 16.2 | 16.2 | <1 |
| O=c1cc(Cl)[nH]c(=O)[nH]1 | O=C1N=C(O)CC(Cl)=N1 | 26.0 | 25.6 | <1 |
| O=C(O)C1CCC(F)CC1 | OC(O)=C1CCC(F)CC1 | 25.6 | 24.7 | <1 |
| CCc1cc(Br)nc(S)n1 | CCc1cc(Br)[nH]c(=S)n1 | 9.5 | 9.5 | <1 |
| CCc1cc(Br)nc(S)n1 | CC=C1C=C(Br)NC(S)=N1 | 21.2 | 20.3 | <1 |
| CCc1cc(Br)nc(S)n1 | CCc1cc(Br)nc(=S)[nH]1 | 6.2 | 6.3 | <1 |
| COC(=O)N1CCC(C=O)CC1=O | COC(=O)N1CCC(=CO)CC1=O | 6.4 | 6.8 | <1 |
| COC(=O)N1CCC(C=O)CC1=O | COC(=O)N1CCC(C=O)C=C1O | 8.9 | 9.8 | <1 |
| COC(=O)N1CCC(C=O)CC1=O | COC(=O)N1CCC(=CO)C=C1O | 12.5 | 13.5 | <1 |
| O=C1CC(CCO)N1 | OCCC1C=C(O)N1 | 30.8 | 31.2 | <1 |
| O=C1CC(CCO)N1 | OCCC1CC(O)=N1 | 13.8 | 14.5 | <1 |
| COc1cccc2ccc(S)cc12 | COc1cccc2c1CC(=S)C=C2 | 15.5 | 15.6 | <1 |
| CCCOc1cccc(O)c1 | CCCOC1=CC=CC(=O)C1 | 14.2 | 13.6 | <1 |
| CS(=O)(=O)C1CCC(C(=O)O)C1 | CS(=O)(=O)C1CCC(=C(O)O)C1 | 25.4 | 24.4 | <1 |
| C=CC(OCC=CO)S(C)(=O)=O | C=CC(OCCC=O)S(C)(=O)=O | -4.1 | -5.4 | >99 |
| C[Si](C)(C)CSC(=O)CC#N | C[Si](C)(C)CSC(O)=CC#N | 12.0 | 12.3 | <1 |
| COCNC(=O)NC[N+](=O)[O-] | COCNC(O)=NC[N+](=O)[O-] | 15.6 | 16.1 | <1 |
| COCNC(=O)NC[N+](=O)[O-] | COCN=C(O)NC[N+](=O)[O-] | 15.3 | 15.8 | <1 |
| COCNC(=O)NC[N+](=O)[O-] | COCNC(O)=NC=[N+]([O-])O | 18.6 | 19.0 | <1 |
| COCNC(=O)NC[N+](=O)[O-] | COCNC(=O)NC=[N+]([O-])O | 11.7 | 11.2 | <1 |